# Computed enthalpies of isomers (isolated molecules, 298.15 K)

## C5H7NO2S (±0.8 kJ/mol)

| isomer | enthalpy above the lowest of these (kJ/mol) |
| --- | --- |
| O=[N+]([O-])[C@H]1C[C@H]1/C=C/S | 5.3 |
| O=[N+]([O-])[C@H]1C[C@H]1/C=C\S | 3.9 |
| O=[N+]([O-])[C@H]1C[C@@H]1/C=C/S | 1.6 |
| O=[N+]([O-])[C@H]1C[C@@H]1/C=C\S | 0.0 |

## C11H15BO2 (±1 kJ/mol)

| isomer | enthalpy above the lowest of these (kJ/mol) |
| --- | --- |
| OB(O)[C@H]1CC[C@H](c2ccccc2)C1 | 0.6 |
| OB(O)[C@H]1CC[C@@H](c2ccccc2)C1 | 0.0 |

## C9H15NO3 (±1 kJ/mol)

| isomer | enthalpy above the lowest of these (kJ/mol) |
| --- | --- |
| COC(=O)C/N=C(/CC1CC1)OC | 17.1 |
| COC(=O)C/N=C(\CC1CC1)OC | 0.0 |

## C16H21FN4O (±1.3 kJ/mol)

| isomer | enthalpy above the lowest of these (kJ/mol) |
| --- | --- |
| NN[C@H]1C[C@H](F)Cc2c(C(=O)[C@@]34CCN[C@H]3NC4)cccc21 | 150.3 |
| NN[C@H]1C[C@H](F)Cc2c(C(=O)[C@@]34CCN[C@@H]3NC4)cccc21 | 5.4 |
| NN[C@H]1C[C@@H](F)Cc2c(C(=O)[C@]34CCN[C@H]3NC4)cccc21 | 3.8 |
| NN[C@H]1C[C@H](F)Cc2c(C(=O)[C@]34CCN[C@H]3NC4)cccc21 | 0.0 |

## C8H13ClO2S (±0.9 kJ/mol)

| isomer | enthalpy above the lowest of these (kJ/mol) |
| --- | --- |
| C=C[C@H](Cl)C[C@H](C=C)S(C)(=O)=O | 3.0 |
| C=C[C@H](Cl)C[C@@H](C=C)S(C)(=O)=O | 0.0 |

## C7H13NO3S (±2 kJ/mol)

| isomer | enthalpy above the lowest of these (kJ/mol) |
| --- | --- |
| CS[C@H]1CN(OC(C)=O)CCO1 | 173.2 |
| C=C[C@H]1CN(S(C)(=O)=O)CCO1 | 131.3 |
| COC(=O)[C@H]1CN(SC)CCO1 | 101.8 |
| CC(=O)[C@H]1CCN(S(C)(=O)=O)C1 | 39.4 |
| CC(=O)N1CC[C@H](S(C)(=O)=O)C1 | 0.0 |

## C4H6F2 (±0.7 kJ/mol)

| isomer | enthalpy above the lowest of these (kJ/mol) |
| --- | --- |
| C/C(F)=C\CF | 3.6 |
| C/C(F)=C/CF | 0.0 |

## C6H11N3 (±1.7 kJ/mol)

| isomer | enthalpy above the lowest of these (kJ/mol) |
| --- | --- |
| [N-]=[N+]=NCCC1CCC1 | 230.3 |
| C[C@H](N=[N+]=[N-])C1CCC1 | 215.9 |
| C/N=C(/CC#N)CCN | 70.2 |
| N#C[C@H]1CCC[C@H](N)N1 | 0.0 |